Computed positions (Å) and forces (meV/Å, ±9), a distorted molecule. Atoms in the order of the SMILES, hydrogens last

## Fc1ccc(-c2cccc3ccccc23)cc1

Energy above the relaxed shape: 2236 meV

28
positions, forces
F 2.160 -4.759 -1.387 -636 1621 443
C 1.659 -3.554 -0.905 -627 -1118 816
C 2.328 -2.359 -1.153 1101 -6114 -2081
C 1.876 -1.256 -0.650 2645 5749 -144
C 0.870 -1.131 0.211 -3434 -1630 819
C 0.389 0.158 0.729 521 -1096 -540
C 0.904 0.489 1.942 -3138 5711 355
C 0.427 1.868 2.491 547 -4249 -2548
C -0.506 2.601 1.783 3756 25 5783
C -0.974 2.167 0.654 -2931 -1469 -8255
C -1.891 2.980 -0.131 -230 -1053 1090
C -2.486 2.551 -1.303 3039 -1084 662
C -1.968 1.415 -1.979 1163 -796 4117
C -1.086 0.553 -1.265 -151 302 -2250
C -0.541 0.947 -0.042 362 678 2882
C 0.146 -2.324 0.466 -774 -162 247
C 0.512 -3.566 -0.075 1506 665 -771
H 3.198 -2.472 -1.760 453 440 -320
H 2.522 -0.377 -0.897 -927 -369 323
H 1.520 -0.093 2.544 1044 -1017 589
H 0.821 2.063 3.429 416 1032 1576
H -0.778 3.498 2.252 -750 1266 123
H -2.227 3.898 0.331 -45 151 -63
H -3.102 3.220 -1.758 -1898 1453 -1357
H -2.329 1.025 -2.848 -1075 -444 -2387
H -0.727 -0.382 -1.802 -449 1269 1012
H -0.784 -2.307 1.056 652 208 -135
H 0.003 -4.490 0.143 -140 31 11